Calculated bond lengths and angles (gas phase, atoms numbered as in the SMILES, hydrogens last):

C#C[C@H]1CS[C@H]2C[C@H](S(N)(=O)=O)CCCO[C@]12Cl

| bond | length (Å) |
| --- | --- |
| C1#C2 | 1.204 |
| C2-C3 | 1.456 |
| C3-C4 | 1.527 |
| C4-S5 | 1.826 |
| S5-C6 | 1.822 |
| C6-C7 | 1.518 |
| C7-C8 | 1.530 |
| C8-S9 | 1.784 |
| S9-N10 | 1.644 |
| S9=O11 | 1.430 |
| S9=O12 | 1.431 |
| C8-C13 | 1.542 |
| C13-C14 | 1.528 |
| C14-C15 | 1.517 |
| C15-O16 | 1.432 |
| O16-C17 | 1.393 |
| C17-Cl18 | 1.788 |
| C17-C3 | 1.540 |
| C17-C6 | 1.532 |

| angle | value (degrees) |
| --- | --- |
| C1-C2-C3 | 179.0 |
| C2-C3-C4 | 113.4 |
| C2-C3-C17 | 114.2 |
| C4-C3-C17 | 106.2 |
| C3-C4-S5 | 106.0 |
| C4-S5-C6 | 94.3 |
| S5-C6-C7 | 111.9 |
| S5-C6-C17 | 105.9 |
| C7-C6-C17 | 116.6 |
| C6-C7-C8 | 112.4 |
| C7-C8-S9 | 109.5 |
| C7-C8-C13 | 114.5 |
| S9-C8-C13 | 107.7 |
| C8-S9-N10 | 103.2 |

C#C[C@H]1CS[C@H]2C[C@@H](S(N)(=O)=O)CCCO[C@@]12Cl

| bond | length (Å) |
| --- | --- |
| C1#C2 | 1.204 |
| C2-C3 | 1.463 |
| C3-C4 | 1.525 |
| C4-S5 | 1.817 |
| S5-C6 | 1.829 |
| C6-C7 | 1.538 |
| C7-C8 | 1.527 |
| C8-S9 | 1.789 |
| S9-N10 | 1.647 |
| S9=O11 | 1.430 |
| S9=O12 | 1.430 |
| C8-C13 | 1.528 |
| C13-C14 | 1.533 |
| C14-C15 | 1.515 |
| C15-O16 | 1.428 |
| O16-C17 | 1.375 |
| C17-Cl18 | 1.826 |
| C17-C3 | 1.542 |
| C17-C6 | 1.548 |

| angle | value (degrees) |
| --- | --- |
| C1-C2-C3 | 177.7 |
| C2-C3-C4 | 111.7 |
| C2-C3-C17 | 111.5 |
| C4-C3-C17 | 106.1 |
| C3-C4-S5 | 105.9 |
| C4-S5-C6 | 95.9 |
| S5-C6-C7 | 110.9 |
| S5-C6-C17 | 105.3 |
| C7-C6-C17 | 114.0 |
| C6-C7-C8 | 113.7 |
| C7-C8-S9 | 109.3 |
| C7-C8-C13 | 116.5 |
| S9-C8-C13 | 107.1 |
| C8-S9-N10 | 103.2 |

O=C(NCn1cnnc1)OC[N+](=O)[O-]

| bond | length (Å) |
| --- | --- |
| O1=C2 | 1.204 |
| C2-N3 | 1.352 |
| N3-C4 | 1.436 |
| C4-N5 | 1.447 |
| N5:C6 | 1.366 |
| C6:N7 | 1.305 |
| N7:N8 | 1.385 |
| N8:C9 | 1.303 |
| C2-O10 | 1.367 |
| O10-C11 | 1.385 |
| C11-N12 | 1.513 |
| N12=O13 | 1.218 |
| N12-O14 | 1.214 |
| C9:N5 | 1.364 |

| angle | value (degrees) |
| --- | --- |
| O1-C2-N3 | 126.0 |
| O1-C2-O10 | 124.2 |
| N3-C2-O10 | 109.8 |
| C2-N3-C4 | 119.6 |
| N3-C4-N5 | 113.7 |
| C4-N5-C6 | 127.8 |
| C4-N5-C9 | 128.0 |
| C6-N5-C9 | 104.0 |
| N5-C6-N7 | 110.8 |
| C6-N7-N8 | 107.2 |
| N7-N8-C9 | 107.0 |
| N8-C9-N5 | 111.0 |
| C2-O10-C11 | 114.2 |
| O10-C11-N12 | 110.7 |

CP(C)C[Si](C)(C)c1nnc(CO)[nH]1

| bond | length (Å) |
| --- | --- |
| C1-P2 | 1.833 |
| P2-C3 | 1.833 |
| P2-C4 | 1.839 |
| C4-Si5 | 1.879 |
| Si5-C6 | 1.855 |
| Si5-C7 | 1.865 |
| Si5-C8 | 1.874 |
| C8:N9 | 1.321 |
| N9:N10 | 1.379 |
| N10:C11 | 1.311 |
| C11-C12 | 1.488 |
| C12-O13 | 1.421 |
| C11:N14 | 1.358 |
| N14:C8 | 1.369 |

| angle | value (degrees) |
| --- | --- |
| C1-P2-C3 | 99.2 |
| C1-P2-C4 | 100.7 |
| C3-P2-C4 | 100.8 |
| P2-C4-Si5 | 115.0 |
| C4-Si5-C6 | 111.0 |
| C4-Si5-C7 | 111.8 |
| C4-Si5-C8 | 106.7 |
| C6-Si5-C7 | 111.1 |
| C6-Si5-C8 | 107.5 |
| C7-Si5-C8 | 108.6 |
| Si5-C8-N9 | 123.9 |
| Si5-C8-N14 | 127.4 |
| N9-C8-N14 | 108.8 |
| C8-N9-N10 | 108.0 |

O=S(=O)(c1nccnn1)c1cc(OC(F)(F)F)no1

| bond | length (Å) |
| --- | --- |
| O1=S2 | 1.421 |
| S2=O3 | 1.426 |
| S2-C4 | 1.795 |
| C4:N5 | 1.333 |
| N5:C6 | 1.321 |
| C6:C7 | 1.399 |
| C7:N8 | 1.325 |
| N8:N9 | 1.337 |
| S2-C10 | 1.757 |
| C10:C11 | 1.351 |
| C11:C12 | 1.417 |
| C12-O13 | 1.354 |
| O13-C14 | 1.371 |
| C14-F15 | 1.321 |
| C14-F16 | 1.321 |
| C14-F17 | 1.317 |
| C12:N18 | 1.306 |
| N18:O19 | 1.388 |
| N9:C4 | 1.319 |
| O19:C10 | 1.340 |

| angle | value (degrees) |
| --- | --- |
| O1-S2-O3 | 122.5 |
| O1-S2-C4 | 107.8 |
| O1-S2-C10 | 108.9 |
| O3-S2-C4 | 107.6 |
| O3-S2-C10 | 106.0 |
| C4-S2-C10 | 102.2 |
| S2-C4-N5 | 114.7 |
| S2-C4-N9 | 116.3 |
| N5-C4-N9 | 129.0 |
| C4-N5-C6 | 113.3 |
| N5-C6-C7 | 120.5 |
| C6-C7-N8 | 122.1 |
| C7-N8-N9 | 117.7 |
| N8-N9-C4 | 117.4 |

C[C@](N)(C/C=C\c1ccccc1)c1cnno1

| bond | length (Å) |
| --- | --- |
| C1-C2 | 1.526 |
| C2-N3 | 1.456 |
| C2-C4 | 1.541 |
| C4-C5 | 1.497 |
| C5=C6 | 1.341 |
| C6-C7 | 1.474 |
| C7:C8 | 1.399 |
| C8:C9 | 1.391 |
| C9:C10 | 1.390 |
| C10:C11 | 1.391 |
| C11:C12 | 1.388 |
| C2-C13 | 1.506 |
| C13:C14 | 1.357 |
| C14:N15 | 1.377 |
| N15:N16 | 1.250 |
| N16:O17 | 1.443 |
| C12:C7 | 1.399 |
| O17:C13 | 1.334 |

| angle | value (degrees) |
| --- | --- |
| C1-C2-N3 | 108.5 |
| C1-C2-C4 | 109.6 |
| C1-C2-C13 | 109.0 |
| N3-C2-C4 | 108.7 |
| N3-C2-C13 | 111.8 |
| C4-C2-C13 | 109.3 |
| C2-C4-C5 | 113.4 |
| C4-C5-C6 | 127.6 |
| C5-C6-C7 | 128.6 |
| C6-C7-C8 | 123.4 |
| C6-C7-C12 | 118.1 |
| C8-C7-C12 | 118.5 |
| C7-C8-C9 | 120.4 |
| C8-C9-C10 | 120.5 |